A distorted molecule: calculated positions (Å) and forces (eV/Å, ±0.009); atoms in the order of the SMILES, hydrogens last

**C=C[C@@H](OC/C=C/C=O)C(F)(F)F**

Energy above the relaxed shape: 0.48 eV

atom  x (Å)  y (Å)  z (Å)  Fx (eV/Å)  Fy (eV/Å)  Fz (eV/Å)
C1    0.48   1.85   2.66   -1.21      -0.12      -1.86
C2    -0.38  1.12   1.93   -0.22      -2.02      2.15
C3    -0.65  1.28   0.47   -0.32      -0.77      0.38
O4    -0.32  0.12   -0.24  -0.32      -0.15      -0.35
C5    1.07   -0.04  -0.47  -0.64      0.40       1.26
C6    1.30   -1.29  -1.21  2.94       0.53       0.36
C7    0.41   -2.17  -1.58  -0.70      -1.99      -1.05
C8    0.84   -3.43  -2.29  -0.77      1.14       0.34
O9    0.06   -4.26  -2.69  -0.04      -0.20      0.02
C10   -2.14  1.49   0.21   -0.01      2.48       0.82
F11   -2.88  0.52   0.68   -0.41      -0.62      -0.09
F12   -2.40  1.68   -1.08  -0.01      -0.08      0.78
F13   -2.53  2.66   0.93   0.58       -1.66      -1.42
H14   0.65   1.72   3.68   0.20       -0.48      1.30
H15   0.92   2.68   2.19   0.70       0.95       -0.36
H16   -0.84  0.20   2.46   0.49       1.58       -1.21
H17   -0.12  2.13   0.10   0.30       0.77       -0.40
H18   1.56   -0.04  0.53   0.19       -0.24      -0.53
H19   1.44   0.83   -0.99  0.32       0.22       -0.41
H20   2.39   -1.52  -1.40  -1.26      0.29       0.13
H21   -0.65  -2.04  -1.43  -0.32      0.07       0.11
H22   1.91   -3.51  -2.48  0.51       -0.09      0.02